# Cube of single atoms of S and Zn, Zn17S2, computed

Start (Å):
Zn (0.05, 0.01, 0.02); Zn (2.01, -0.05, 0.08); Zn (3.93, -0.03, -0.05); Zn (4.27, 1.82, 0.01); Zn (4.11, 3.59, 0.01); Zn (2.53, 4.14, 0.06); Zn (0.66, 4.21, -0.01); Zn (0.06, 2.83, 0.08); Zn (-0.03, -0.02, 3.12); Zn (2.81, -0.00, 4.17); Zn (4.28, 0.65, 4.18); Zn (4.14, 2.57, 4.14); Zn (3.72, 4.18, 4.22); Zn (1.75, 4.23, 4.21); Zn (-0.03, 3.90, 4.16); Zn (0.01, 1.92, 4.13); S (4.11, 0.02, 2.13); Zn (4.14, 4.16, 2.03); S (-0.03, 4.24, 2.07)

Relaxed: Zn17S2
Energy released: 4658 kJ/mol, ±2%

Heated to 2200 K, 1.5 ps at each temperature: Zn12S2 and 5 Zn

* * *

# Tree of single atoms of Al, Cl and H, Al2H5Cl5

Start (Å):
Cl -0.01 0.07 -0.00
Al 0.08 1.54 -0.01
H 0.01 3.09 -0.07
Cl 0.06 4.63 0.10
H 0.16 6.23 -0.08
H -0.14 7.73 0.06
Cl -3.33 3.34 0.03
Cl -1.68 2.90 0.00
H 1.62 2.76 -0.07
Cl 3.30 3.23 0.01
Al -2.19 6.11 -0.05
H 2.31 6.03 0.10

Relaxed: Al2HCl4, H2 (hydrogen), HCl (hydrogen chloride) and H
Energy released: 558 kcal/mol, ±2%

Relaxed positions (Å):
Cl 0.32 -1.08 -0.35
Al 0.01 0.95 -0.33
H 1.11 2.03 -0.47
Cl -0.56 4.74 -0.16
H 0.33 7.74 -0.47
H 0.82 8.29 -0.46
Cl -4.06 4.31 -0.58
Cl -2.03 1.48 -0.06
H 1.96 4.61 -0.06
Cl 3.21 4.37 -0.14
Al -2.38 3.98 0.64
H 1.45 6.24 2.45

Heated to 2200 K, 1.5 ps at each temperature: 2 AlHCl2, H2 (hydrogen) and HCl

* * *

# Tree of single atoms of F and Li, Li7F5

Start (Å):
F (-0.01, 0.04, 0.02); F (-0.03, 1.88, -0.00); Li (-0.03, 3.85, 0.02); F (0.05, 5.60, 0.10); Li (0.04, 7.58, -0.07); F (-0.04, 9.45, 0.01); F (-3.95, 3.98, 0.12); Li (-2.01, 3.37, 0.05); Li (2.05, 3.30, -0.02); Li (4.01, 4.08, -0.01); Li (-2.79, 7.38, 0.01); Li (2.74, 7.40, 0.07)

Relaxed: Li7F5
Energy released: 17.0 eV, ±2%

Relaxed positions (Å):
F (2.75, 1.73, 0.04); F (0.15, 3.47, 0.11); Li (1.10, 5.04, 0.18); F (-0.34, 6.08, 0.14); Li (-1.35, 7.46, 0.00); F (-3.01, 7.70, -0.19); F (-3.03, 4.67, -0.13); Li (-1.33, 4.50, 0.05); Li (1.10, 2.04, 0.06); Li (3.74, 3.08, 0.09); Li (-3.77, 6.18, -0.24); Li (4.03, 5.96, 0.20)